Computed conformers of CS(=O)(=O)CC(=N)OCc1ccccc1 (isolated molecules, atoms numbered as in the SMILES, hydrogens last, ±0.1 kcal/mol)

conformer,shape,energy above the lowest (kcal/mol)
1,C1-S2-C5-C6 -53°; S2-C5-C6-N7 -62°; C5-C6-O8-C9 -168°; C6-O8-C9-C10 81°; O8-C9-C10-C11 74°,0.00
2,C1-S2-C5-C6 69°; S2-C5-C6-N7 -85°; C5-C6-O8-C9 -180°; C6-O8-C9-C10 69°; O8-C9-C10-C11 -151°,1.61
3,C1-S2-C5-C6 -57°; S2-C5-C6-N7 -47°; C5-C6-O8-C9 176°; C6-O8-C9-C10 -85°; O8-C9-C10-C11 100°; hydrogen bond N7-H···O3 2.23 Å,1.66
4,C1-S2-C5-C6 -54°; S2-C5-C6-N7 -63°; C5-C6-O8-C9 -179°; C6-O8-C9-C10 176°; O8-C9-C10-C11 -95°,1.86
5,C1-S2-C5-C6 -55°; S2-C5-C6-N7 -57°; C5-C6-O8-C9 -179°; C6-O8-C9-C10 174°; O8-C9-C10-C11 121°,2.02